Proton affinities, computed (isolated molecules, 298.15 K, from a machine-learned potential, ±1.9 kJ/mol)

CC(C#N)CCc1ccccc1:

ion formed,atom,proton affinity (kJ/mol)
CC(C#[NH+])CCc1ccccc1,N,835

CC(C#N)CCl:

ion formed,atom,proton affinity (kJ/mol)
CC(C#[NH+])CCl,N,789

CC(C#N)C[N+](=O)[O-]:

ion formed,atom,proton affinity (kJ/mol)
CC(C#[NH+])C[N+](=O)[O-],N,781

CC(C#N)Cc1ccc(F)cc1:

ion formed,atom,proton affinity (kJ/mol)
CC(C#[NH+])Cc1ccc(F)cc1,N,810

CC(C#N)N(C)C:

ion formed,atom,proton affinity (kJ/mol)
CC(C#N)[NH+](C)C,N,900
CC(C#[NH+])N(C)C,N,806

CC(C#N)P(C)C:

ion formed,atom,proton affinity (kJ/mol)
CC(C#N)[PH+](C)C,P,904
CC(C#[NH+])P(C)C,N,817

CC(C#N)S(C)(=O)=O:

ion formed,atom,proton affinity (kJ/mol)
CC(C#[NH+])S(C)(=O)=O,N,769
CC(C#N)S(C)(=O)=[OH+],O,762

CC(C#N)[N+](=O)[O-]:

ion formed,atom,proton affinity (kJ/mol)
CC(C#[NH+])[N+](=O)[O-],N,742

CC(C#N)[Si](C)(C)C:

ion formed,atom,proton affinity (kJ/mol)
CC(C#[NH+])[Si](C)(C)C,N,839

CC(C#N)c1ccc(C#N)cc1:

ion formed,atom,proton affinity (kJ/mol)
CC(C#N)c1ccc(C#[NH+])cc1,N,804
CC(C#[NH+])c1ccc(C#N)cc1,N,783

CC(C#N)c1ccc(Cl)cc1:

ion formed,atom,proton affinity (kJ/mol)
CC(C#[NH+])c1ccc(Cl)cc1,N,801

CC(C#N)c1ccccc1:

ion formed,atom,proton affinity (kJ/mol)
CC(C#[NH+])c1ccccc1,N,811